# Geometry, computed (isolated molecules, Å, at the energy minimum)

## C/C(=C/Br)CCO, C5H9BrO

16
C/C(=C/Br)CCO C5H9BrO
C 1.6295 0.6897 -0.5922
C 0.1447 0.7462 -0.3819
C -0.4193 1.8832 0.0217
Br -2.2752 2.0834 0.3268
C -0.6312 -0.5162 -0.6343
C -0.8361 -1.3374 0.6254
O 0.4420 -1.7482 1.0982
H 2.0562 -0.0962 0.0296
H 1.8479 0.4407 -1.6320
H 2.1091 1.6369 -0.3544
H 0.1295 2.7913 0.2129
H -0.0988 -1.1284 -1.3636
H -1.6122 -0.2773 -1.0449
H -1.4562 -2.2072 0.3933
H -1.3501 -0.7332 1.3767
H 0.3201 -2.2275 1.9187

Rotational constants (GHz): 2.868, 0.915, 0.755

## C/C(=C/Br)OC(F)(F)F, C4H4BrF3O

13
C/C(=C/Br)OC(F)(F)F C4H4BrF3O
C 1.1122 0.5211 -0.7924
C 0.4697 -0.1895 0.3512
C 1.0566 -1.1659 1.0375
Br 0.2608 -2.0507 2.4783
O -0.7709 0.2556 0.7933
C -1.7422 0.4504 -0.1211
F -1.8323 -0.5600 -0.9847
F -1.5577 1.5636 -0.8362
F -2.8853 0.5666 0.5235
H 2.1170 0.1336 -0.9357
H 0.5522 0.3780 -1.7150
H 1.1668 1.5902 -0.5932
H 2.0531 -1.4931 0.7945

Rotational constants (GHz): 2.086, 0.600, 0.510

## C/C(=C\Br)OC(F)(F)F, C4H4BrF3O

13
C/C(=C\Br)OC(F)(F)F C4H4BrF3O
C -1.3967 -1.2290 0.1427
C -0.1648 -0.4007 0.1085
C 1.0661 -0.7369 0.4877
Br 1.4738 -2.4357 1.1757
O -0.4879 0.8556 -0.4051
C 0.4473 1.8158 -0.5517
F -0.1563 2.8758 -1.0528
F 1.4247 1.4573 -1.3833
F 1.0133 2.1621 0.6037
H -2.1469 -0.7428 0.7650
H -1.1875 -2.2168 0.5365
H -1.8040 -1.3198 -0.8634
H 1.9188 -0.0850 0.4363

Rotational constants (GHz): 2.575, 0.497, 0.450

## C/C(=C/Br)Oc1ccccc1, C9H9BrO

20
C/C(=C/Br)Oc1ccccc1 C9H9BrO
C -1.8426 1.6765 0.1381
C -0.3752 1.9228 0.2656
C 0.1560 2.8226 1.0913
Br 2.0021 3.1070 1.2323
O 0.4282 1.2316 -0.6080
C 0.4775 -0.1373 -0.4695
C 0.7411 -0.8716 -1.6194
C 0.8561 -2.2523 -1.5325
C 0.7017 -2.8983 -0.3091
C 0.4373 -2.1504 0.8316
C 0.3288 -0.7644 0.7610
H -2.1536 1.8586 -0.8903
H -2.4022 2.3306 0.8015
H -2.0825 0.6413 0.3809
H -0.4517 3.4498 1.7212
H 0.8558 -0.3517 -2.5593
H 1.0621 -2.8250 -2.4255
H 0.7896 -3.9730 -0.2472
H 0.3244 -2.6415 1.7877
H 0.1472 -0.1755 1.6495

Rotational constants (GHz): 1.555, 0.406, 0.371